Conformers of c1cc(C[C@@H]2C[C@@H]3CCCCN[C@@H]3CN2)cnn1 (calculated, gas phase, atoms numbered as in the SMILES, hydrogens last, ±0.1 kcal/mol)

conformer  shape                                                                                           energy above the lowest (kcal/mol)
1          C2-C3-C4-C5 -76°; C3-C4-C5-C6 -61°; C4 on C5 equatorial; C8 on C7 equatorial; N12 on C13 axial  0.00
2          C2-C3-C4-C5 86°; C3-C4-C5-C6 -170°; C4 on C5 equatorial; C8 on C7 equatorial; N12 on C13 axial  0.33
3          C2-C3-C4-C5 -84°; C3-C4-C5-C6 -170°                                                             2.38
4          C2-C3-C4-C5 94°; C3-C4-C5-C6 -169°                                                              2.78
5          C2-C3-C4-C5 -78°; C3-C4-C5-C6 -57°                                                              3.15